# Tautomers, calculated (isolated molecules, 298.15 K, ±0.5 kcal/mol)

| tautomer A | tautomer B | ΔH (A to B) (kcal/mol) | ΔG (A to B) (kcal/mol) |
| --- | --- | --- | --- |
| [O-][N+](O)=C(Br)CO | O=[N+]([O-])C(Br)CO | -11.5 | -11.4 |
| C=C(O)c1ccc(C(=O)O)nc1 | CC(=O)c1ccc(C(=O)O)nc1 | -10.8 | -11.2 |
| C=C(O)C1CCCC1CO | CC(=O)C1CCCC1CO | -11.2 | -12.4 |
| CC(O)=C1CCCC1CO | CC(=O)C1CCCC1CO | -7.6 | -8.4 |